**Calculated vibrations (gas phase, harmonic)**

NN[C@@H]1CCNC[C@@H]2C[C@H](SCc3cccnn3)C[C@@H]21, C14H23N5S

Vibrational wavenumbers, cm⁻¹: 15, 24, 36, 46, 71, 94, 118, 133, 146, 184, 205, 236, 264, 273, 292, 305, 334, 355, 364, 373, 401, 410, 457, 476, 492, 523, 541, 607, 613, 637, 667, 733, 761, 766, 783, 804, 821, 830, 835, 873, 880, 896, 906, 925, 950, 958, 961, 970, 1004, 1010, 1014, 1024, 1044, 1064, 1069, 1082, 1102, 1107, 1122, 1144, 1151, 1165, 1177, 1181, 1198, 1205, 1219, 1226, 1228, 1260, 1272, 1274, 1284, 1294, 1301, 1316, 1318, 1337, 1339, 1347, 1358, 1362, 1381, 1384, 1391, 1416, 1428, 1431, 1464, 1473, 1483, 1485, 1488, 1501, 1505, 1505, 1510, 1599, 1631, 1674, 2940, 2964, 3028, 3032, 3034, 3037, 3043, 3047, 3050, 3060, 3068, 3074, 3083, 3101, 3109, 3134, 3190, 3198, 3214, 3458, 3475, 3555, 3578
Zero-point energy: 234.7 kcal/mol
Entropy at 298.15 K (vibrations below 60 cm^-1 counted as 60): 586.0 J/(mol K)
Rotational constants (GHz): 0.584, 0.153, 0.145

NN[C@@H]1CCNC[C@@H]2C[C@H](SCc3cccnn3)C[C@H]21, C14H23N5S

Vibrational wavenumbers, cm⁻¹: 40, 50, 64, 86, 88, 108, 135, 143, 154, 183, 194, 236, 266, 272, 298, 320, 348, 353, 375, 397, 414, 418, 457, 466, 501, 510, 524, 557, 604, 630, 640, 727, 749, 764, 778, 814, 822, 829, 837, 870, 882, 904, 918, 946, 957, 959, 970, 986, 1010, 1019, 1027, 1036, 1051, 1068, 1075, 1100, 1105, 1111, 1133, 1139, 1144, 1153, 1159, 1179, 1180, 1203, 1220, 1227, 1240, 1251, 1259, 1267, 1278, 1294, 1298, 1300, 1312, 1329, 1338, 1342, 1352, 1366, 1381, 1391, 1401, 1405, 1423, 1430, 1464, 1470, 1475, 1490, 1492, 1504, 1508, 1510, 1519, 1600, 1631, 1689, 2956, 2973, 3005, 3009, 3013, 3024, 3038, 3044, 3045, 3057, 3060, 3069, 3072, 3102, 3133, 3150, 3192, 3198, 3215, 3419, 3506, 3521, 3560
Zero-point energy: 234.8 kcal/mol
Entropy at 298.15 K (vibrations below 60 cm^-1 counted as 60): 575.3 J/(mol K)
Rotational constants (GHz): 0.471, 0.250, 0.178

NN[C@@H]1CCNC[C@H]2C[C@@H](SCc3cccnn3)C[C@H]21, C14H23N5S

Vibrational wavenumbers, cm⁻¹: 17, 29, 56, 60, 71, 98, 129, 147, 165, 171, 219, 242, 268, 283, 319, 325, 340, 352, 364, 372, 374, 413, 457, 471, 482, 495, 543, 548, 603, 636, 637, 725, 733, 766, 774, 802, 820, 833, 839, 862, 883, 890, 916, 948, 955, 959, 961, 992, 1012, 1018, 1025, 1027, 1050, 1066, 1075, 1093, 1101, 1106, 1122, 1134, 1146, 1155, 1170, 1180, 1187, 1205, 1215, 1233, 1240, 1256, 1264, 1271, 1280, 1289, 1296, 1313, 1325, 1330, 1335, 1349, 1356, 1369, 1383, 1385, 1392, 1407, 1411, 1425, 1456, 1470, 1480, 1487, 1489, 1497, 1508, 1512, 1530, 1599, 1629, 1686, 2926, 3007, 3012, 3018, 3023, 3025, 3037, 3039, 3057, 3061, 3063, 3065, 3080, 3105, 3124, 3125, 3193, 3201, 3215, 3429, 3520, 3536, 3578
Zero-point energy: 234.6 kcal/mol
Entropy at 298.15 K (vibrations below 60 cm^-1 counted as 60): 581.6 J/(mol K)
Rotational constants (GHz): 0.470, 0.229, 0.178

O=C[C@@H](O)N(c1ccco1)S(=O)(=O)c1cc(O)cnn1, C10H9N3O6S

Vibrational wavenumbers, cm⁻¹: 22, 30, 40, 59, 62, 72, 108, 122, 157, 187, 218, 231, 288, 291, 314, 328, 332, 344, 384, 398, 434, 470, 480, 509, 545, 567, 594, 612, 630, 644, 700, 728, 755, 756, 781, 839, 868, 891, 897, 905, 915, 927, 952, 978, 1028, 1035, 1074, 1081, 1100, 1103, 1135, 1158, 1190, 1198, 1214, 1244, 1258, 1281, 1295, 1334, 1370, 1404, 1411, 1420, 1429, 1458, 1475, 1541, 1602, 1638, 1659, 1773, 3051, 3106, 3170, 3228, 3265, 3280, 3293, 3700, 3822
Zero-point energy: 126.1 kcal/mol
Entropy at 298.15 K (vibrations below 60 cm^-1 counted as 60): 574.2 J/(mol K)
Rotational constants (GHz): 0.490, 0.249, 0.237

COC/C=N/OC(=O)CCCO, C7H13NO4

Vibrational wavenumbers, cm⁻¹: 19, 35, 56, 68, 97, 109, 146, 161, 206, 220, 238, 307, 316, 368, 386, 481, 516, 532, 579, 627, 748, 810, 868, 908, 914, 950, 976, 1006, 1033, 1054, 1084, 1107, 1144, 1158, 1178, 1192, 1205, 1235, 1257, 1271, 1312, 1330, 1352, 1389, 1420, 1424, 1431, 1482, 1485, 1496, 1501, 1509, 1517, 1522, 1701, 1816, 2981, 3002, 3029, 3046, 3050, 3062, 3083, 3095, 3106, 3142, 3143, 3151, 3780
Zero-point energy: 130.0 kcal/mol
Entropy at 298.15 K (vibrations below 60 cm^-1 counted as 60): 494.9 J/(mol K)
Rotational constants (GHz): 2.340, 0.297, 0.293

CN(c1nnc(C#Cc2nc[nH]n2)c2c1CCCO2)P(C)C, C14H17N6OP

Vibrational wavenumbers, cm⁻¹: 6, 22, 29, 45, 56, 78, 104, 114, 134, 149, 151, 186, 204, 213, 227, 240, 252, 265, 292, 311, 326, 342, 359, 398, 423, 466, 480, 504, 524, 532, 554, 555, 580, 618, 664, 677, 687, 704, 718, 753, 758, 796, 825, 841, 868, 868, 873, 896, 910, 924, 964, 980, 990, 996, 1030, 1070, 1097, 1108, 1109, 1143, 1167, 1173, 1183, 1212, 1217, 1233, 1263, 1298, 1307, 1310, 1316, 1329, 1333, 1369, 1377, 1398, 1408, 1443, 1460, 1465, 1466, 1475, 1479, 1482, 1484, 1493, 1493, 1508, 1516, 1519, 1535, 1568, 1620, 2310, 3030, 3032, 3032, 3047, 3047, 3052, 3087, 3108, 3116, 3119, 3121, 3127, 3129, 3135, 3142, 3271, 3676
Zero-point energy: 192.2 kcal/mol
Entropy at 298.15 K (vibrations below 60 cm^-1 counted as 60): 633.4 J/(mol K)
Rotational constants (GHz): 0.636, 0.107, 0.096